Computed conformers (isolated molecules, atoms numbered as in the SMILES, hydrogens last, ±0.004 eV)

C#C/C(CC=C)=N/C:

| conformer | shape | ΔE (eV) |
| --- | --- | --- |
| 1 | C2-C3-C4-C5 -90°; C3-C4-C5-C6 -6° | 0.000 |
| 2 | C2-C3-C4-C5 -84°; C3-C4-C5-C6 -123° | 0.012 |
| 3 | C2-C3-C4-C5 -82°; C3-C4-C5-C6 113° | 0.027 |

C#C/C(CC=C)=N\C:

| conformer | shape | ΔE (eV) |
| --- | --- | --- |
| 1 | C2-C3-C4-C5 -71°; C3-C4-C5-C6 117° | 0.000 |
| 2 | C2-C3-C4-C5 71°; C3-C4-C5-C6 12° | 0.051 |

C#C/C(CSC)=N/C:

| conformer | shape | ΔE (eV) |
| --- | --- | --- |
| 1 | C2-C3-C4-S5 -103°; C3-C4-S5-C6 63° | 0.000 |
| 2 | C2-C3-C4-S5 -94°; C3-C4-S5-C6 174° | 0.045 |

C#C/C(Cc1ccc(N)cc1)=N/C:

| conformer | shape | ΔE (eV) |
| --- | --- | --- |
| 1 | C2-C3-C4-C5 -111°; C3-C4-C5-C6 44°; C7-C8-N9-H19 28° | 0.000 |
| 2 | C2-C3-C4-C5 -103°; C3-C4-C5-C6 -122°; C7-C8-N9-H19 27° | 0.001 |
| 3 | C2-C3-C4-C5 -103°; C3-C4-C5-C6 60°; C7-C8-N9-H19 156° | 0.002 |
| 4 | C2-C3-C4-C5 109°; C3-C4-C5-C6 -36°; C7-C8-N9-H19 156° | 0.004 |
| 5 | C2-C3-C4-C5 -64°; C3-C4-C5-C6 112°; C7-C8-N9-H19 -156° | 0.012 |